Calculated positions (Å) and forces (kcal/mol/Å, ±0.2), a distorted molecule. Atoms in the order of the SMILES, hydrogens last

# CC[C@H]1C[C@H]1Cl

Energy above the relaxed shape: 5.8 kcal/mol

atom,x (Å),y (Å),z (Å),Fx (kcal/mol/Å),Fy (kcal/mol/Å),Fz (kcal/mol/Å)
C1,-1.472,-1.259,-0.587,8.4,22.9,10.5
C2,-0.775,-0.430,0.539,-35.3,11.3,-30.2
C3,-0.002,0.736,-0.035,35.9,-36.2,30.4
C4,1.158,1.281,0.775,-6.1,37.6,-60.1
C5,1.414,0.535,-0.520,-14.7,-31.5,60.7
Cl6,2.184,-1.050,-0.343,-2.8,-0.3,-3.3
H7,-2.118,-0.599,-1.183,2.0,-5.9,3.8
H8,-2.072,-2.040,-0.138,-2.3,-4.7,-2.4
H9,-0.722,-1.685,-1.256,-1.7,-1.9,2.4
H10,-0.148,-1.076,1.090,18.6,-12.9,14.9
H11,-1.545,-0.039,1.230,7.5,-3.4,-6.2
H12,-0.536,1.404,-0.618,-24.4,28.5,-20.3
H13,1.434,0.843,1.667,8.0,-25.9,36.0
H14,1.383,2.346,0.728,-5.3,-4.5,0.9
H15,1.801,0.999,-1.350,12.3,26.9,-37.2